Bond dissociation enthalpies (calculated, isolated molecules, 298.15 K, some bonds left out, ±0.02 eV):

CC(=O)NCOCC#N:

bond: radicals formed | bond dissociation enthalpy (eV)
C-O: CC(=O)NC[O] + [CH2]C#N | 3.363
C-O: [CH2]NC(C)=O + N#CC[O] | 3.770
C-C: methyl radical ([CH3]) + N#CCOCN[C]=O | 3.956
C-H: CC(=O)NCO[CH]C#N + hydrogen atom ([H]) | 3.973
C-N: acetyl radical (C[C]=O) + N#CCOC[NH] | 4.236
C-H: CC(=O)N[CH]OCC#N + hydrogen atom ([H]) | 4.272
C-H: [CH2]C(=O)NCOCC#N + hydrogen atom ([H]) | 4.302
C-N: CC([NH])=O + [CH2]OCC#N | 4.302
N-H: CC(=O)[N]COCC#N + hydrogen atom ([H]) | 4.812
C-C: [CH2]OCNC(C)=O + [C]#N | 5.082

CC(=O)NCOCC(=O)O:

C-O: CC(=O)NC[O] + [CH2]C(=O)O | 3.547
C-O: [CH2]NC(C)=O + [O]CC(=O)O | 3.712
C-H: CC(=O)NCO[CH]C(=O)O + hydrogen atom ([H]) | 3.889
C-C: methyl radical ([CH3]) + O=[C]NCOCC(=O)O | 3.897
C-C: [CH2]OCNC(C)=O + O=[C]O | 3.929
C-H: CC(=O)N[CH]OCC(=O)O + hydrogen atom ([H]) | 4.163
C-N: acetyl radical (C[C]=O) + [NH]COCC(=O)O | 4.237
C-N: CC([NH])=O + [CH2]OCC(=O)O | 4.288
C-H: [CH2]C(=O)NCOCC(=O)O + hydrogen atom ([H]) | 4.315
C-O: CC(=O)NCOC[C]=O + hydroxyl radical ([OH]) | 4.721
N-H: CC(=O)[N]COCC(=O)O + hydrogen atom ([H]) | 4.781

CC(=O)NCOCC(C)(C)C:

C-O: [CH2]NC(C)=O + CC(C)(C)C[O] | 3.567
C-C: [CH2]OCNC(C)=O + tert-butyl radical (C[C](C)C) | 3.757
C-O: CC(=O)NC[O] + [CH2]C(C)(C)C | 3.811
C-C: methyl radical ([CH3]) + CC(C)(C)COCN[C]=O | 3.827
C-C: C[C](C)COCNC(C)=O + methyl radical ([CH3]) | 3.842
C-H: CC(=O)N[CH]OCC(C)(C)C + hydrogen atom ([H]) | 4.109
C-N: CC([NH])=O + [CH2]OCC(C)(C)C | 4.159
C-H: CC(=O)NCO[CH]C(C)(C)C + hydrogen atom ([H]) | 4.181
C-N: acetyl radical (C[C]=O) + CC(C)(C)COC[NH] | 4.200
C-H: [CH2]C(=O)NCOCC(C)(C)C + hydrogen atom ([H]) | 4.269
C-H: [CH2]C(C)(C)COCNC(C)=O + hydrogen atom ([H]) | 4.448
N-H: CC(=O)[N]COCC(C)(C)C + hydrogen atom ([H]) | 4.710

CC(=O)NCOCC(C)C:

C-O: [CH2]NC(C)=O + CC(C)C[O] | 3.567
C-O: CC(=O)NC[O] + [CH2]C(C)C | 3.765
C-C: [CH2]OCNC(C)=O + isopropyl radical (C[CH]C) | 3.773
C-C: methyl radical ([CH3]) + CC(C)COCN[C]=O | 3.824
C-C: C[CH]COCNC(C)=O + methyl radical ([CH3]) | 3.878
C-H: CC(=O)N[CH]OCC(C)C + hydrogen atom ([H]) | 4.090
C-N: CC([NH])=O + [CH2]OCC(C)C | 4.141
C-H: CC(=O)NCO[CH]C(C)C + hydrogen atom ([H]) | 4.171
C-N: acetyl radical (C[C]=O) + CC(C)COC[NH] | 4.181
C-H: C[C](C)COCNC(C)=O + hydrogen atom ([H]) | 4.227
C-H: [CH2]C(=O)NCOCC(C)C + hydrogen atom ([H]) | 4.331
C-H: [CH2]C(C)COCNC(C)=O + hydrogen atom ([H]) | 4.442
N-H: CC(=O)[N]COCC(C)C + hydrogen atom ([H]) | 4.692

CC(=O)NCOCC(F)(F)F:

C-O: [CH2]NC(C)=O + [O]CC(F)(F)F | 3.644
C-O: CC(=O)NC[O] + [CH2]C(F)(F)F | 3.744
C-C: methyl radical ([CH3]) + O=[C]NCOCC(F)(F)F | 3.872
C-H: CC(=O)NCO[CH]C(F)(F)F + hydrogen atom ([H]) | 4.180
C-H: CC(=O)N[CH]OCC(F)(F)F + hydrogen atom ([H]) | 4.180
C-N: acetyl radical (C[C]=O) + [NH]COCC(F)(F)F | 4.195
C-C: [CH2]OCNC(C)=O + F[C](F)F | 4.196
C-N: CC([NH])=O + [CH2]OCC(F)(F)F | 4.229
C-H: [CH2]C(=O)NCOCC(F)(F)F + hydrogen atom ([H]) | 4.269
N-H: CC(=O)[N]COCC(F)(F)F + hydrogen atom ([H]) | 4.749
C-F: CC(=O)NCOC[C](F)F + fluorine atom ([F]) | 5.521

CC(=O)NCOCC(N)=O:

C-O: [CH2]NC(C)=O + NC(=O)C[O] | 3.646
C-O: CC(=O)NC[O] + [CH2]C(N)=O | 3.698
C-C: [CH2]OCNC(C)=O + N[C]=O | 3.822
C-C: methyl radical ([CH3]) + NC(=O)COCN[C]=O | 3.940
C-H: CC(=O)NCO[CH]C(N)=O + hydrogen atom ([H]) | 4.080
C-H: CC(=O)N[CH]OCC(N)=O + hydrogen atom ([H]) | 4.155
C-N: CC([NH])=O + [CH2]OCC(N)=O | 4.256
C-N: acetyl radical (C[C]=O) + [NH]COCC(N)=O | 4.269
C-H: [CH2]C(=O)NCOCC(N)=O + hydrogen atom ([H]) | 4.272
C-N: CC(=O)NCOC[C]=O + amino radical ([NH2]) | 4.388
N-H: CC(=O)[N]COCC(N)=O + hydrogen atom ([H]) | 4.752
N-H: CC(=O)NCOCC([NH])=O + hydrogen atom ([H]) | 4.998

CC(=O)NCOCC1CO1:

C-O: [CH2]NC(C)=O + [O]CC1CO1 | 3.669
C-O: CC(=O)NC[O] + [CH2]C1CO1 | 3.673
C-C: methyl radical ([CH3]) + O=[C]NCOCC1CO1 | 3.839
C-H: CC(=O)NCO[CH]C1CO1 + hydrogen atom ([H]) | 4.068
C-C: [CH2]OCNC(C)=O + [CH]1CO1 | 4.138
C-H: CC(=O)N[CH]OCC1CO1 + hydrogen atom ([H]) | 4.165
C-N: CC([NH])=O + [CH2]OCC1CO1 | 4.222
C-N: acetyl radical (C[C]=O) + [NH]COCC1CO1 | 4.227
C-H: [CH2]C(=O)NCOCC1CO1 + hydrogen atom ([H]) | 4.278
C-H: CC(=O)NCOC[C]1CO1 + hydrogen atom ([H]) | 4.479
C-H: CC(=O)NCOCC1[CH]O1 + hydrogen atom ([H]) | 4.533
N-H: CC(=O)[N]COCC1CO1 + hydrogen atom ([H]) | 4.780